## Geometry, computed (isolated molecules, Å, at the energy minimum)

### O=C(O[C@H]1CCCSCC1)[C@H]1CCCC[C@H]1CCC1CCNCC1, C20H35NO2S

59
O=C(O[C@H]1CCCSCC1)[C@H]1CCCC[C@H]1CCC1CCNCC1 C20H35NO2S
H 1.670 0.269 2.679
H -4.524 0.377 1.471
H 3.897 -3.381 2.607
H 3.485 -1.094 3.353
H -2.184 2.733 -2.473
C 2.067 1.055 0.035
C -1.621 2.205 -3.249
C 2.760 -0.038 0.862
C 3.293 -2.728 1.974
C -3.739 -2.122 1.760
H -0.223 2.217 -0.869
H -2.559 -1.013 3.210
H -2.389 1.332 1.963
H -4.674 -2.912 -0.009
H -0.400 2.763 -4.770
H 2.846 1.670 -0.421
C 4.143 -2.142 0.853
H -0.269 4.341 -2.331
H 4.544 -2.941 0.228
C 3.326 -1.171 0.008
H 5.000 -1.612 1.282
H -0.303 0.510 -3.387
H -2.933 -2.699 -0.158
C -3.880 0.570 0.617
H 1.513 1.711 0.714
S -4.175 -0.691 -0.647
H 0.446 -0.196 -0.682
H 2.497 -3.334 1.543
H 2.511 -1.715 -0.474
H -4.241 1.489 0.155
C -0.789 1.101 -2.603
H -2.351 1.783 -3.940
H 2.038 -2.054 3.603
O -0.417 -0.233 1.795
N -0.826 3.200 -3.962
H -1.441 0.420 -2.048
C -2.409 -1.530 2.260
H 3.943 -0.743 -0.786
H -1.874 1.279 0.280
H 1.687 2.177 -3.231
H -1.709 -2.345 2.441
C -3.843 -2.257 0.246
H 3.613 0.438 1.361
C 2.682 -1.625 2.833
H 0.818 4.446 -3.706
H -3.848 -3.120 2.185
O 0.392 -2.185 1.023
H -4.589 -1.549 2.128
C 0.284 1.680 -1.683
C 0.574 -1.117 1.558
H -1.573 -1.094 0.334
H 1.701 0.083 -1.858
C 1.900 -0.576 2.029
C -1.723 -0.583 1.285
C 1.125 0.568 -1.064
H 1.837 3.192 -1.800
C -2.427 0.737 1.047
C 0.222 3.753 -3.112
C 1.115 2.701 -2.456

Rotational constants (GHz): 0.220, 0.184, 0.111

### O=C(O[C@H]1CCCSCC1)[C@H]1CCCC[C@@H]1CCC1CCNCC1, C20H35NO2S

59
O=C(O[C@H]1CCCSCC1)[C@H]1CCCC[C@@H]1CCC1CCNCC1 C20H35NO2S
C -0.438 -0.159 -3.872
H 1.615 4.149 -1.743
H 2.477 0.861 2.667
C 1.849 4.015 -0.687
H 0.374 5.221 2.062
C -0.381 -1.973 -0.247
H -1.473 -2.129 -2.507
C -3.304 -1.039 -2.099
H 1.876 -1.778 1.157
C -1.801 -1.230 -1.985
C 2.111 2.357 1.180
H 0.091 0.512 2.065
O -1.568 -1.430 -0.568
H -3.116 0.883 -4.135
H 2.100 5.073 1.775
H 1.505 -3.307 4.583
H -3.556 -0.087 -1.623
H 0.421 -1.234 3.777
C 1.022 -1.390 1.724
H 1.309 3.108 3.045
C 1.358 -3.152 3.514
C -3.211 -0.133 -4.522
H -1.022 -4.160 1.216
H -4.928 -0.835 -3.458
H -1.615 0.875 -2.386
C 0.883 0.104 1.430
H -3.829 -0.073 -5.418
H 0.092 2.780 1.815
S -1.613 -0.716 -5.141
O 0.453 -2.279 -1.065
C 2.175 0.892 1.617
N 0.920 4.823 0.096
C 1.099 3.179 1.974
C -0.998 -0.022 -2.466
H 3.101 2.789 1.379
H 2.238 -3.562 3.009
C 1.126 4.640 1.529
H 0.350 -0.911 -3.876
C -0.219 -2.155 1.242
H -0.003 0.789 -4.185
C 1.254 -1.663 3.209
H 2.968 0.395 1.050
C 1.843 2.534 -0.313
H -1.104 -1.744 1.734
H -3.790 -2.090 -3.913
H -0.753 -3.544 3.600
H -0.146 0.122 -1.800
H -0.029 4.554 -0.138
C -3.864 -1.076 -3.517
H 2.852 4.424 -0.527
H -3.788 -1.821 -1.514
C -0.115 -3.652 1.550
H 0.865 2.115 -0.569
H 0.543 0.229 0.399
H 0.211 -4.963 3.227
H 2.158 -1.151 3.542
H 0.717 -4.063 0.972
H 2.590 1.993 -0.900
C 0.117 -3.893 3.035

Rotational constants (GHz): 0.203, 0.149, 0.095

### O=C(O[C@H]1CCCSCC1)[C@@H]1CCCC[C@@H]1CCC1CCNCC1, C20H35NO2S

59
O=C(O[C@H]1CCCSCC1)[C@@H]1CCCC[C@@H]1CCC1CCNCC1 C20H35NO2S
H 0.659 -3.126 1.917
O -1.094 2.450 1.378
H -1.339 -0.971 -3.558
C -0.053 -2.980 3.909
H -0.723 -1.590 -1.396
C -0.804 -1.560 1.929
H -0.729 -1.643 0.844
C 0.139 -1.474 -2.059
C 1.000 2.333 0.158
C 0.528 2.360 -1.314
H -1.862 0.296 1.879
N -0.890 -3.778 -2.894
C 1.521 3.708 0.600
H -0.974 -3.549 3.770
H 0.717 -3.681 4.232
H 1.856 -2.640 -2.586
C 0.169 4.861 -1.169
H -0.539 5.666 -1.369
H -0.122 -4.312 -1.035
C 0.257 -3.989 -2.007
H 1.514 -2.649 -0.868
H 0.318 -0.942 -4.150
H -1.117 1.346 3.801
H 0.361 0.403 3.895
H 1.695 -0.019 -2.362
H 1.236 -0.267 -0.683
C 0.561 4.855 0.303
C -0.087 1.038 -1.770
H 1.212 -1.677 2.733
C -0.107 1.832 1.057
C -0.535 -2.923 -4.019
H -0.334 4.749 0.915
C -0.380 -1.487 -3.506
H -1.326 -2.978 -4.765
H -1.355 3.352 -1.010
H 1.036 5.799 0.574
C 0.345 -2.325 2.591
C 1.045 -2.682 -1.853
H 0.928 -4.775 -2.377
H -2.271 -1.043 4.344
H 1.814 1.614 0.244
H 1.056 5.056 -1.782
C -0.708 0.341 3.691
H 2.457 3.882 0.063
O 0.127 0.563 1.444
C -0.902 -0.075 2.238
C -0.433 3.520 -1.572
H -1.607 -0.038 5.613
H -1.751 -2.031 2.203
H 1.433 2.539 -1.908
H 1.769 3.680 1.663
S -0.240 -1.886 5.334
C -1.347 -0.596 4.715
H -1.241 -4.667 -3.220
H -0.697 3.525 -2.632
C 0.839 -0.170 -1.695
H -0.987 0.838 -1.175
H -0.434 1.167 -2.799
H 0.394 -3.250 -4.509

Rotational constants (GHz): 0.193, 0.172, 0.097

### N[C@H](CCC(=O)O)c1ccc(Cl)cc1, C10H12ClNO2

26
N[C@H](CCC(=O)O)c1ccc(Cl)cc1 C10H12ClNO2
H -1.235 -2.186 -1.489
C -0.390 -1.028 1.453
C -0.616 -1.345 -1.779
H -0.029 -2.239 -3.650
H 1.413 0.116 1.017
C 0.948 0.814 -2.549
C 0.611 0.805 2.861
H 1.558 -0.985 2.371
C 0.876 -0.294 1.871
N -1.465 1.088 0.879
H -2.145 -0.842 0.267
H 1.320 2.407 3.494
C -1.219 -0.270 0.407
Cl 1.679 -0.338 -4.880
H -2.098 1.571 0.255
C -0.514 -0.242 -0.931
C 0.837 -0.300 -3.367
H -1.004 -1.202 2.338
H 0.348 1.702 -0.689
C 0.270 0.838 -1.333
H -1.885 1.071 1.800
O -0.287 0.825 3.666
H -0.128 -2.001 1.039
H 1.558 1.650 -2.859
O 1.545 1.772 2.802
C 0.054 -1.385 -2.994

Rotational constants (GHz): 1.442, 0.266, 0.247